**Proton affinities, computed (gas phase, 298.15 K, from a machine-learned potential, ±0.02 eV)**

**CN(C)C(O)C=C[Si](C)(C)C**

ion formed: atom, proton affinity (eV)
- C[NH+](C)C(O)C=C[Si](C)(C)C: N, 9.998

**C=Cc1cccc(NCc2ccccc2)c1**

- C=Cc1cccc([NH2+]Cc2ccccc2)c1: N, 9.695

**CSc1cccc(S(=O)(=O)NC[N+](=O)[O-])c1**

- C[SH+]c1cccc(S(=O)(=O)NC[N+](=O)[O-])c1: S, 8.574
- CSc1cccc(S(=O)(=[OH+])NC[N+](=O)[O-])c1: O, 8.164

**O=C(O)c1cnccc1CO**

- O=C(O)c1c[nH+]ccc1CO: N, 9.619
- OCc1ccncc1C(O)=[OH+]: O, 8.882

**CSC=CC(O)C1CO1**

- CSC=CC(O)C1C[OH+]1: O, 8.939
- C[SH+]C=CC(O)C1CO1: S, 8.680
- CSC=CC([OH2+])C1CO1: O, 8.618

**CSCOC(=O)NCC=O**

- CSCOC(=[OH+])NCC=O: O, 9.150
- C[SH+]COC(=O)NCC=O: S, 8.958
- CSC[OH+]C(=O)NCC=O: O, 8.294

**C=Cc1ncc(F)cn1**

- C=Cc1ncc(F)c[nH+]1: N, 9.187

**O=Cc1cccc2ccc(S)cc12**

- [OH+]=Cc1cccc2ccc(S)cc12: O, 8.991
- O=Cc1cccc2ccc([SH2+])cc12: S, 8.268

**CCc1cc2ccc(OC)cc2o1**

- CCc1cc2ccc([OH+]C)cc2o1: O, 8.309

**CSC1(C(=O)C2CCC(C(=O)O)CC2)Cc2nc3cc[nH]c3cc21**

- CSC1(C(=O)C2CCC(C(=O)O)CC2)Cc2[nH+]c3cc[nH]c3cc21: N, 10.077
- CSC1(C(=[OH+])C2CCC(C(=O)O)CC2)Cc2nc3cc[nH]c3cc21: O, 9.234
- C[SH+]C1(C(=O)C2CCC(C(=O)O)CC2)Cc2nc3cc[nH]c3cc21: S, 8.842
- CSC1(C(=O)C2CCC(C(O)=[OH+])CC2)Cc2nc3cc[nH]c3cc21: O, 8.376

**CN(C)c1ccc(C=O)c(Br)c1**

- CN(C)c1ccc(C=[OH+])c(Br)c1: O, 9.583
- C[NH+](C)c1ccc(C=O)c(Br)c1: N, 9.300

**CC(=O)CCC(=N)O**

- CC(=O)CCC(=[NH2+])O: N, 10.169